A relaxed molecule: calculated positions (Å); atoms in the order of the SMILES, hydrogens last

## C=Cc1cccc(P(C)(C)=O)c1

C1: at (-0.721, 1.716, -3.548)
C2: at (-1.526, 0.849, -2.929)
C3: at (-1.286, 0.218, -1.625)
C4: at (-2.263, -0.618, -1.085)
C5: at (-2.084, -1.231, 0.153)
C6: at (-0.919, -1.013, 0.871)
C7: at (0.075, -0.181, 0.344)
P8: at (1.623, 0.168, 1.204)
C9: at (2.340, -1.445, 1.560)
C10: at (1.131, 0.819, 2.810)
O11: at (2.509, 1.065, 0.435)
C12: at (-0.111, 0.426, -0.893)
H13: at (0.217, 2.042, -3.122)
H14: at (-0.993, 2.123, -4.512)
H15: at (-2.457, 0.569, -3.411)
H16: at (-3.177, -0.789, -1.639)
H17: at (-2.857, -1.871, 0.554)
H18: at (-0.786, -1.488, 1.835)
H19: at (2.609, -1.918, 0.617)
H20: at (1.645, -2.086, 2.100)
H21: at (3.242, -1.305, 2.154)
H22: at (2.019, 0.959, 3.422)
H23: at (0.439, 0.149, 3.319)
H24: at (0.650, 1.783, 2.657)
H25: at (0.680, 1.060, -1.269)